**Calculated bonds broken and formed (isolated molecules, 298.15 K, bond dissociation enthalpies in kJ/mol, ±2 kJ/mol)**

CSc1ncccc1C(C)C + OO -> CSc1ncccc1O + CC(C)O: ΔH -232 kJ/mol
  broken: C-C in CSc1ncccc1C(C)C 427, O-O in OO 210
  formed: C-O in CSc1ncccc1O 470, C-O in CC(C)O 399